Geometry (computed, gas phase, Å, at the energy minimum)

42
C12H20N6O2S2
H -0.79 0.80 -1.36
N 2.45 0.14 -0.74
C -0.18 0.36 1.54
H 2.28 -1.30 0.83
H -1.52 0.55 -3.69
H -0.97 -1.74 -0.84
N 1.03 1.98 2.90
H 0.54 3.99 -1.67
C -1.41 -1.90 1.68
H 0.26 3.47 -0.02
N 1.34 2.14 -1.22
H 3.48 -1.62 -0.43
C 3.61 0.86 -0.21
H 1.52 1.95 -2.20
O -2.42 0.17 0.69
H -3.43 -1.53 2.33
H -1.07 -0.91 -4.60
C -3.13 -0.37 -0.22
S -0.23 0.89 3.14
H 3.56 1.91 -0.49
C 0.80 1.06 0.89
N -3.73 -0.90 -1.07
S 0.46 -0.55 -2.83
C 2.48 -1.23 -0.25
H -1.92 -1.06 -3.05
O -2.41 -2.86 3.56
C 1.18 0.86 -0.57
H -0.50 -2.29 2.13
C 0.29 3.13 -1.06
H 4.50 0.41 -0.63
H -1.78 -2.66 0.99
C -2.44 -1.68 2.77
H -0.72 2.79 -1.34
C -1.18 -0.48 -3.60
H -3.15 -2.84 4.17
H 3.67 0.80 0.89
H 1.77 -1.85 -0.77
N -0.49 -1.00 -0.35
H -2.21 -0.80 3.37
N 1.46 1.95 1.69
C -1.03 -0.67 0.87
C 0.01 0.07 -1.21
SMILES: CN[C@@]1(N(C)C)c2nnsc2[C@@](CCO)(OC#N)N[C@@H]1SC